Heats of reaction (computed, isolated molecules, 298.15 K, ±0.7 kcal/mol):

reaction: type; ΔH (kcal/mol)
- COc1ccc(N)s1 + ClCl (chlorine) ⇌ Nc1ccc(OCCl)s1 + Cl (hydrogen chloride): chlorination of a saturated carbon; -29.6
- COc1ccc(N)s1 + O[N+](=O)[O-] (nitric acid) ⇌ COc1cc([N+](=O)[O-])c(N)s1 + O (water): nitration of the aromatic ring with nitric acid; -35.9
- COc1ccc(N)s1 + ClCl (chlorine) ⇌ COc1cc(Cl)c(N)s1 + Cl (hydrogen chloride): chlorination of the aromatic ring; -29.5
- COc1ccc(N)s1 + ClCl (chlorine) ⇌ COc1sc(N)cc1Cl + Cl (hydrogen chloride): chlorination of the aromatic ring; -26.7
- COc1ccc(N)s1 + O[N+](=O)[O-] (nitric acid) ⇌ COc1sc(N)cc1[N+](=O)[O-] + O (water): nitration of the aromatic ring with nitric acid; -27.3
- C#CCNS(=O)(=O)CC(N)=O + ClCl (chlorine) ⇌ C#CCNS(=O)(=O)C(Cl)C(N)=O + Cl (hydrogen chloride): chlorination of a saturated carbon; -23.9
- C#CCNS(=O)(=O)CC(N)=O + [H][H] (hydrogen) ⇌ C=CCNS(=O)(=O)CC(N)=O: hydrogenation of the C#C bond to C=C; -43.0
- C#CCNS(=O)(=O)CC(N)=O + C (methane) ⇌ C#CC (propyne) + CNS(=O)(=O)CC(N)=O: exchange of groups with methane; 0.7
- C#CCNS(=O)(=O)CC(N)=O + O (water) ⇌ C#CCNS(=O)(=O)CC(=O)O + N (ammonia): hydrolysis of the C(=O)-N bond; 2.7
- C#CCNS(=O)(=O)CC(N)=O + ClCl (chlorine) ⇌ C#CC(Cl)NS(=O)(=O)CC(N)=O + Cl (hydrogen chloride): chlorination of a saturated carbon; -27.3
- C#CCNS(=O)(=O)CC(N)=O + C (methane) ⇌ C#C (acetylene) + CCNS(=O)(=O)CC(N)=O: exchange of groups with methane; 3.8
- CC(=O)OC(C)(N)C#N + C (methane) ⇌ CC (ethane) + CC(N)(C#N)OC=O: exchange of groups with methane; 11.5
- CC(=O)OC(C)(N)C#N + ClCl (chlorine) ⇌ CC(N)(C#N)OC(=O)CCl + Cl (hydrogen chloride): chlorination of a saturated carbon; -22.5
- CC(=O)OC(C)(N)C#N + C (methane) ⇌ C#N (hydrogen cyanide) + CC(=O)OC(C)(C)N: exchange of groups with methane; 1.2
- CC(=O)OC(C)(N)C#N + O (water) ⇌ CC(=O)O (acetic acid) + CC(N)(O)C#N: hydrolysis of the C(=O)-O bond; 1.5
- CC(=O)OC(C)(N)C#N + ClCl (chlorine) ⇌ CC(=O)OC(N)(C#N)CCl + Cl (hydrogen chloride): chlorination of a saturated carbon; -25.6
- CC(=O)OC(C)(N)C#N + O (water) ⇌ CC(=O)OC(C)(N)C(N)=O: addition of water to the C≡N bond; -24.7
- CC(C)(C)CSCc1ccc(N)cc1 + ClCl (chlorine) ⇌ CC(C)(C)CSCc1ccc(N)cc1Cl + Cl (hydrogen chloride): chlorination of the aromatic ring; -29.6
- CC(C)(C)CSCc1ccc(N)cc1 + ClCl (chlorine) ⇌ CC(C)(C)CSC(Cl)c1ccc(N)cc1 + Cl (hydrogen chloride): chlorination of a saturated carbon; -28.7
- CC(C)(C)CSCc1ccc(N)cc1 + ClCl (chlorine) ⇌ CC(C)(C)C(Cl)SCc1ccc(N)cc1 + Cl (hydrogen chloride): chlorination of a saturated carbon; -30.7
- CC(C)(C)CSCc1ccc(N)cc1 + ClCl (chlorine) ⇌ CC(C)(C)CSCc1ccc(N)c(Cl)c1 + Cl (hydrogen chloride): chlorination of the aromatic ring; -30.7
- CC(C)(C)CSCc1ccc(N)cc1 + OO (hydrogen peroxide) ⇌ CC(C)(C)CS(=O)Cc1ccc(N)cc1 + O (water): oxidation of the sulfur atom with hydrogen peroxide; -52.2
- CC(C)(C)CSCc1ccc(N)cc1 + O[N+](=O)[O-] (nitric acid) ⇌ CC(C)(C)CSCc1ccc(N)c([N+](=O)[O-])c1 + O (water): nitration of the aromatic ring with nitric acid; -32.9
- CC(C)(C)CSCc1ccc(N)cc1 + C (methane) ⇌ CC(C)C (isobutane) + CCSCc1ccc(N)cc1: exchange of groups with methane; 5.1
- CC(C)(C)CSCc1ccc(N)cc1 + O[N+](=O)[O-] (nitric acid) ⇌ CC(C)(C)CSCc1ccc(N)cc1[N+](=O)[O-] + O (water): nitration of the aromatic ring with nitric acid; -28.8
- CCCOC(=O)CCc1ccccc1 + ClCl (chlorine) ⇌ CCCOC(=O)CCc1ccc(Cl)cc1 + Cl (hydrogen chloride): chlorination of the aromatic ring; -29.8
- CCCOC(=O)CCc1ccccc1 + C (methane) ⇌ CCCOC(C)=O + CCc1ccccc1 (ethylbenzene): exchange of groups with methane; 3.8
- CCCOC(=O)CCc1ccccc1 + C (methane) ⇌ CCCOC(=O)CC + Cc1ccccc1 (toluene): exchange of groups with methane; 3.7
- CCCOC(=O)CCc1ccccc1 + O[N+](=O)[O-] (nitric acid) ⇌ CCCOC(=O)CCc1cccc([N+](=O)[O-])c1 + O (water): nitration of the aromatic ring with nitric acid; -30.6
- CCCOC(=O)CCc1ccccc1 + ClCl (chlorine) ⇌ CCCOC(=O)CCc1cccc(Cl)c1 + Cl (hydrogen chloride): chlorination of the aromatic ring; -29.7
- CCCOC(=O)CCc1ccccc1 + O[N+](=O)[O-] (nitric acid) ⇌ CCCOC(=O)CCc1ccccc1[N+](=O)[O-] + O (water): nitration of the aromatic ring with nitric acid; -28.9
- CCCOC(=O)CCc1ccccc1 + ClCl (chlorine) ⇌ O=C(CCc1ccccc1)OCCCCl + Cl (hydrogen chloride): chlorination of a saturated carbon; -29.5
- CCCOC(=O)CCc1ccccc1 + ClCl (chlorine) ⇌ CCCOC(=O)C(Cl)Cc1ccccc1 + Cl (hydrogen chloride): chlorination of a saturated carbon; -27.1
- O=Cc1cc(F)cc(F)c1 + O[N+](=O)[O-] (nitric acid) ⇌ O=Cc1cc(F)c([N+](=O)[O-])c(F)c1 + O (water): nitration of the aromatic ring with nitric acid; -16.6
- O=Cc1cc(F)cc(F)c1 + C (methane) ⇌ C=O (formaldehyde) + Cc1cc(F)cc(F)c1: exchange of groups with methane; 10.8
- O=Cc1cc(F)cc(F)c1 + [H][H] (hydrogen) ⇌ OCc1cc(F)cc(F)c1: hydrogenation of the C=O bond; -15.1
- O=Cc1cc(F)cc(F)c1 + CN (methylamine) ⇌ CN=Cc1cc(F)cc(F)c1 + O (water): imine formation with methylamine; -6.2
- O=Cc1cc(F)cc(F)c1 + CO (methanol) ⇌ COC(O)c1cc(F)cc(F)c1: addition of methanol to the carbonyl group; -9.4
- O=Cc1cc(F)cc(F)c1 + O[N+](=O)[O-] (nitric acid) ⇌ O=Cc1cc(F)cc(F)c1[N+](=O)[O-] + O (water): nitration of the aromatic ring with nitric acid; -18.3
- O=Cc1cc(F)cc(F)c1 + ClCl (chlorine) ⇌ O=Cc1cc(F)cc(F)c1Cl + Cl (hydrogen chloride): chlorination of the aromatic ring; -24.0
- O=Cc1cc(F)cc(F)c1 + O (water) ⇌ OC(O)c1cc(F)cc(F)c1: hydration of the carbonyl group; -4.5
- CCNC(=O)c1cccc(S(C)(=O)=O)c1 + C (methane) ⇌ CC (ethane) + CNC(=O)c1cccc(S(C)(=O)=O)c1: exchange of groups with methane; 4.7
- CCNC(=O)c1cccc(S(C)(=O)=O)c1 + O (water) ⇌ CCN (ethylamine) + CS(=O)(=O)c1cccc(C(=O)O)c1: hydrolysis of the C(=O)-N bond; 7.0
- CCNC(=O)c1cccc(S(C)(=O)=O)c1 + ClCl (chlorine) ⇌ CCNC(=O)c1cc(S(C)(=O)=O)ccc1Cl + Cl (hydrogen chloride): chlorination of the aromatic ring; -25.8
- CCNC(=O)c1cccc(S(C)(=O)=O)c1 + ClCl (chlorine) ⇌ CC(Cl)NC(=O)c1cccc(S(C)(=O)=O)c1 + Cl (hydrogen chloride): chlorination of a saturated carbon; -31.3
- CCNC(=O)c1cccc(S(C)(=O)=O)c1 + O[N+](=O)[O-] (nitric acid) ⇌ CCNC(=O)c1ccc([N+](=O)[O-])c(S(C)(=O)=O)c1 + O (water): nitration of the aromatic ring with nitric acid; -22.3
- CCNC(=O)c1cccc(S(C)(=O)=O)c1 + ClCl (chlorine) ⇌ CCNC(=O)c1cccc(S(=O)(=O)CCl)c1 + Cl (hydrogen chloride): chlorination of a saturated carbon; -23.1
- CCNC(=O)c1cccc(S(C)(=O)=O)c1 + C (methane) ⇌ CCNC=O + Cc1cccc(S(C)(=O)=O)c1: exchange of groups with methane; 8.3
- CCNC(=O)c1cccc(S(C)(=O)=O)c1 + ClCl (chlorine) ⇌ CCNC(=O)c1cccc(S(C)(=O)=O)c1Cl + Cl (hydrogen chloride): chlorination of the aromatic ring; -22.4
- CN1CCOC(C=O)C1 + O (water) ⇌ CN1CCOC(C(O)O)C1: hydration of the carbonyl group; -9.5
- CN1CCOC(C=O)C1 + [H][H] (hydrogen) ⇌ CN1CCOC(CO)C1: hydrogenation of the C=O bond; -20.4
- CN1CCOC(C=O)C1 + C#N (hydrogen cyanide) ⇌ CN1CCOC(C(O)C#N)C1: addition of hydrogen cyanide to the carbonyl group; -15.7
- CN1CCOC(C=O)C1 + CN (methylamine) ⇌ CN=CC1CN(C)CCO1 + O (water): imine formation with methylamine; -5.8
- CN1CCOC(C=O)C1 + OO (hydrogen peroxide) ⇌ CN1CCOC(C(=O)O)C1 + O (water): oxidation of the C(=O)-H group with hydrogen peroxide; -88.1
- CN1CCOC(C=O)C1 + ClCl (chlorine) ⇌ CN1CCOC(C=O)C1Cl + Cl (hydrogen chloride): chlorination of a saturated carbon; -33.8
- CN1CCOC(C=O)C1 + CO (methanol) ⇌ COC(O)C1CN(C)CCO1: addition of methanol to the carbonyl group; -13.6
- CN1CCOC(C=O)C1 + NO (hydroxylamine) ⇌ CN1CCOC(C=NO)C1 + O (water): oxime formation; -13.3